Calculated positions (Å), relaxed molecules. Atoms in no particular order

Positions:
C1 0.692 -1.678 2.038
C2 -1.403 -0.944 1.065
H3 -1.181 -1.624 3.079
S4 -2.381 1.237 -3.236
H5 2.453 -1.753 3.268
H6 1.084 -0.800 -1.229
B7 0.200 2.906 -2.215
H8 -1.134 2.993 -3.587
H9 1.587 4.231 -2.014
C10 -0.676 -1.438 2.141
H11 1.632 -3.297 3.085
O12 1.298 3.422 -1.591
H13 -2.383 -0.716 -1.483
O14 -0.357 3.500 -3.284
N15 -1.531 -0.234 -1.250
C16 -0.769 -0.701 -0.149
C17 -1.330 0.893 -1.977
C18 0.595 -0.957 -0.276
H19 -2.461 -0.738 1.164
H20 0.232 1.354 -0.800
H21 2.376 -1.611 0.709
N22 -0.281 1.669 -1.610
H23 0.948 -2.062 4.136
C24 1.315 -1.425 0.815
C25 1.475 -2.225 3.198

Bonds of each atom but hydrogen, with their lengths:
C1: C10 1.393, C24 1.396, C25 1.503
C2: C10 1.389, C16 1.391, H19 1.082
S4: C17 1.676
B7: O12 1.364, O14 1.344, N22 1.459
C10: C1 1.393, C2 1.389, H3 1.081
O12: B7 1.364, H9 0.958
O14: B7 1.344, H8 0.976
N15: H13 1.006, C16 1.418, C17 1.356
C16: C2 1.391, N15 1.418, C18 1.394
C17: S4 1.676, N15 1.356, N22 1.355
C18: H6 1.083, C16 1.394, C24 1.388
N22: B7 1.459, C17 1.355, H20 1.009
C24: C1 1.396, C18 1.388, H21 1.082
C25: C1 1.503, H5 1.088, H11 1.089, H23 1.088

Double bond: S4=C17
Aromatic bonds: C1:C10, C1:C24, C2:C10, C2:C16, C16:C18, C18:C24

SMILES: Cc1ccc(NC(=S)NB(O)O)cc1

Atoms in the order of the SMILES: C25, C1, C24, C18, C16, N15, C17, S4, N22, B7, O14, O12, C2, C10


Positions:
H1 3.997 -0.206 -0.553
H2 -3.184 -0.999 -1.420
C3 -2.440 0.914 -0.767
H4 4.131 1.553 -0.265
H5 1.361 -0.948 -0.503
C6 -2.973 -0.479 -0.482
H7 -2.345 -2.356 0.529
H8 -2.252 1.457 0.158
H9 -3.153 1.485 -1.360
H10 3.025 0.914 -1.496
C11 0.256 -0.506 1.284
C12 2.338 0.675 0.500
H13 2.197 -1.368 0.972
C14 -2.037 -1.334 0.332
C15 -0.892 -0.927 0.818
C16 1.540 -0.616 0.520
C17 3.456 0.739 -0.509
H18 -1.500 0.865 -1.316
H19 0.302 -0.041 2.261
O20 2.098 1.591 1.252
H21 -3.927 -0.415 0.046

Bonds of each atom but hydrogen, with their lengths:
C3: C6 1.518, H8 1.089, H9 1.089, H18 1.090
C6: H2 1.093, C3 1.518, C14 1.507, H21 1.092
C11: C15 1.309, C16 1.498, H19 1.083
C12: C16 1.518, C17 1.507, O20 1.209
C14: C6 1.507, H7 1.085, C15 1.309
C15: C11 1.309, C14 1.309
C16: H5 1.090, C11 1.498, C12 1.518, H13 1.096
C17: H1 1.090, H4 1.085, H10 1.091, C12 1.507
O20: C12 1.209

Double bonds: C11=C15, C12=O20, C14=C15

SMILES: CCC=C=CCC(C)=O

Atoms in the order of the SMILES: C3, C6, C14, C15, C11, C16, C12, C17, O20